**Computed deprotonation enthalpies (gas phase, 298.15 K, ±0.03 eV)**

**NC(C(=O)NCC(=O)O)c1ccncc1**

{"ion_formed": "NC(C(=O)NCC(=O)[O-])c1ccncc1", "atom": "O", "deprotonation_enthalpy_ev": 14.264}
{"ion_formed": "NC(C(=O)[N-]CC(=O)O)c1ccncc1", "atom": "N", "deprotonation_enthalpy_ev": 14.321}
{"ion_formed": "N[C-](C(=O)NCC(=O)O)c1ccncc1", "atom": "C", "deprotonation_enthalpy_ev": 14.427}
{"ion_formed": "NC(C(=O)N[CH-]C(=O)O)c1ccncc1", "atom": "C", "deprotonation_enthalpy_ev": 15.263}

**C=Cc1cnc(S)cn1**

{"ion_formed": "C=Cc1cnc([S-])cn1", "atom": "S", "deprotonation_enthalpy_ev": 14.323}

**CCCC(CN)C(N)=O**

{"ion_formed": "CCCC(CN)C([NH-])=O", "atom": "N", "deprotonation_enthalpy_ev": 15.572}
{"ion_formed": "CCC[C-](CN)C(N)=O", "atom": "C", "deprotonation_enthalpy_ev": 16.124}

**C=CCC=Cc1cccc(C(C)=O)c1**

{"ion_formed": "C=CCC=Cc1cccc(C([CH2-])=O)c1", "atom": "C", "deprotonation_enthalpy_ev": 15.667}

**O=C1NC(=O)C(c2ccc([N+](=O)[O-])cc2)C1F**

{"ion_formed": "O=C1NC(=O)C(F)[C-]1c1ccc([N+](=O)[O-])cc1", "atom": "C", "deprotonation_enthalpy_ev": 13.774}
{"ion_formed": "O=C1[N-]C(=O)C(c2ccc([N+](=O)[O-])cc2)C1F", "atom": "N", "deprotonation_enthalpy_ev": 14.101}
{"ion_formed": "O=C1NC(=O)C(c2ccc([N+](=O)[O-])cc2)[C-]1F", "atom": "C", "deprotonation_enthalpy_ev": 14.993}

**CN(C)c1ccc2cc(CO)oc2c1**

{"ion_formed": "CN(C)c1ccc2cc(C[O-])oc2c1", "atom": "O", "deprotonation_enthalpy_ev": 15.903}

**N#Cc1ccnc(C(=O)O)c1**

{"ion_formed": "N#Cc1ccnc(C(=O)[O-])c1", "atom": "O", "deprotonation_enthalpy_ev": 14.498}

**CC(=O)Nc1ccc2ccc([N+](=O)[O-])nc2c1**

{"ion_formed": "CC(=O)[N-]c1ccc2ccc([N+](=O)[O-])nc2c1", "atom": "N", "deprotonation_enthalpy_ev": 14.546}
{"ion_formed": "[CH2-]C(=O)Nc1ccc2ccc([N+](=O)[O-])nc2c1", "atom": "C", "deprotonation_enthalpy_ev": 15.352}